## Bond strengths (computed, isolated molecules, 298.15 K, ±1.8 kJ/mol)

### CC=CSC

bond: radicals formed | bond dissociation enthalpy (kJ/mol)
- C-C: [CH3] + [CH]=CSC | 425.7
- C-S: [CH]=CC + C[S] | 355.3
- C-S: CC=C[S] + [CH3] | 274.9
- C-H: [CH2]C=CSC + [H] | 351.2
- C-H: C[C]=CSC + [H] | 449.9
- C-H: CC=[C]SC + [H] | 431.0
- C-H: [CH2]SC=CC + [H] | 391.3

### N#CCC1CCC1

- C-C: [C]#N + [CH2]C1CCC1 | 505.9
- C-C: [CH2]C#N + [CH]1CCC1 | 355.4
- C-H: N#C[CH]C1CCC1 + [H] | 385.9
- C-H: N#CC[C]1CCC1 + [H] | 417.5
- C-H: N#CCC1[CH]CC1 + [H] | 422.0
- C-H: N#CCC1C[CH]C1 + [H] | 420.7

### C=CCc1ncon1

- C-C: [CH]=C + [CH2]c1ncon1 | 384.5
- C-C: [CH2]C=C + [c]1ncon1 | 409.0
- C-H: [CH]=CCc1ncon1 + [H] | 466.5
- C-H: C=[C]Cc1ncon1 + [H] | 456.9
- C-H: C=C[CH]c1ncon1 + [H] | 332.6
- C-H: C=CCc1n[c]on1 + [H] | 496.6